Enthalpies of isomers, calculated (gas phase, 298.15 K):

C10H12O3 (±1 kJ/mol)

isomer: relative enthalpy (kJ/mol)
OC/C=C/OCOc1ccccc1: 2.1
OC/C=C\OCOc1ccccc1: 0.0

C8H10FP (±1.9 kJ/mol)

FC[P@@H]Cc1ccccc1: 107.3
FCC[P@@H]c1ccccc1: 102.9
CP(C)c1cccc(F)c1: 69.1
CP(C)c1ccc(F)cc1: 68.9
CP(C)c1ccccc1F: 68.7
Cc1ccc(C[P@@H]F)cc1: 0.0

C5H10N2O (±0.8 kJ/mol)

CC(=O)C/C=N\CN: 14.9
CC(=O)C/C=N/CN: 0.0

C6H12ClNO (±1.7 kJ/mol)

OCC1CCN(Cl)CC1: 94.4
NC[C@@]1(Cl)CCCOC1: 0.0

C14H17N7O2S (±4 kJ/mol)

CC[C@@H]1CC[C@H]1NCOc1cn(C#Cc2nc(C(N)=O)ns2)nn1: 314.2
O=C(N[C@@H]1CC[C@H](/N=N/[C@@H]2Cc3cnoc3C2)NC1)c1ncsn1: 198.4
CC(C)C[C@@H](c1nn[nH]c1S(N)(=O)=O)c1cccc2ncnnc12: 124.2
O=C(N[C@@H]1CCCCC[C@@H]1NC(=O)c1ncsn1)c1ccnnn1: 33.0
C/C(=N\c1cccc(NC(=O)Nc2nnoc2N)n1)[C@@H]1CCSC1: 0.0

C12H13N (±1 kJ/mol)

CC#C/C=C/Cc1ccc(N)cc1: 1.9
CC#C/C=C\Cc1ccc(N)cc1: 0.0